Conformers, computed (isolated molecules, atoms numbered as in the SMILES, hydrogens last, machine-learned potential, ±0.004 eV):

CSc1ccnc(C#N)c1:

{"conformer": "1", "shape": "C1-S2-C3-C4 -180°", "energy_above_the_lowest_ev": 0.000}
{"conformer": "2", "shape": "C1-S2-C3-C4 -1°", "energy_above_the_lowest_ev": 0.011}

CSc1ccnc(C)c1:

{"conformer": "1", "shape": "C1-S2-C3-C4 -178°", "energy_above_the_lowest_ev": 0.000}
{"conformer": "2", "shape": "C1-S2-C3-C4 1°", "energy_above_the_lowest_ev": 0.014}

CSc1ccnc(C2CC2)c1:

{"conformer": "1", "shape": "C1-S2-C3-C4 -179°; N6-C7-C8-C9 -36°", "energy_above_the_lowest_ev": 0.000}
{"conformer": "2", "shape": "C1-S2-C3-C4 0°; N6-C7-C8-C9 -35°", "energy_above_the_lowest_ev": 0.002}
{"conformer": "3", "shape": "C1-S2-C3-C4 -179°; N6-C7-C8-C9 145°", "energy_above_the_lowest_ev": 0.078}
{"conformer": "4", "shape": "C1-S2-C3-C4 -1°; N6-C7-C8-C9 144°", "energy_above_the_lowest_ev": 0.081}
{"conformer": "5", "shape": "C1-S2-C3-C4 179°; N6-C7-C8-C9 54°", "energy_above_the_lowest_ev": 0.163}

CSc1ccnc(C=O)c1:

{"conformer": "1", "shape": "C1-S2-C3-C4 -180°; N6-C7-C8-O9 180°", "energy_above_the_lowest_ev": 0.000}
{"conformer": "2", "shape": "C1-S2-C3-C4 1°; N6-C7-C8-O9 -180°", "energy_above_the_lowest_ev": 0.027}
{"conformer": "3", "shape": "C1-S2-C3-C4 -1°; N6-C7-C8-O9 1°", "energy_above_the_lowest_ev": 0.206}
{"conformer": "4", "shape": "C1-S2-C3-C4 -180°; N6-C7-C8-O9 1°", "energy_above_the_lowest_ev": 0.214}

CSc1ccnc(CN)c1:

{"conformer": "1", "shape": "C1-S2-C3-C4 -1°; N6-C7-C8-N9 -53°; C7-C8-N9-H18 -62°", "energy_above_the_lowest_ev": 0.000}
{"conformer": "2", "shape": "C1-S2-C3-C4 180°; N6-C7-C8-N9 49°; C7-C8-N9-H18 63°", "energy_above_the_lowest_ev": 0.002}
{"conformer": "3", "shape": "C1-S2-C3-C4 -178°; N6-C7-C8-N9 -160°; C7-C8-N9-H18 -169°", "energy_above_the_lowest_ev": 0.004}
{"conformer": "4", "shape": "C1-S2-C3-C4 1°; N6-C7-C8-N9 -164°; C7-C8-N9-H18 72°", "energy_above_the_lowest_ev": 0.019}
{"conformer": "5", "shape": "C1-S2-C3-C4 -1°; N6-C7-C8-N9 -51°; C7-C8-N9-H18 168°", "energy_above_the_lowest_ev": 0.031}

CSc1ccnc(S(C)(=O)=O)c1:

{"conformer": "1", "shape": "C1-S2-C3-C4 -179°; N6-C7-S8-C9 -43°", "energy_above_the_lowest_ev": 0.000}
{"conformer": "2", "shape": "C1-S2-C3-C4 -180°; N6-C7-S8-C9 4°", "energy_above_the_lowest_ev": 0.031}
{"conformer": "3", "shape": "C1-S2-C3-C4 1°; N6-C7-S8-C9 48°", "energy_above_the_lowest_ev": 0.031}